Distorted molecules: calculated forces (eV/Å, ±0.009) and positions (Å); atoms in the order of the SMILES, hydrogens last

# C=C[C@@H](F)S/C=C/c1ccc(F)cc1

Energy above the relaxed shape: 1.137 eV

atom Fx Fy Fz x y z
C1 1.382 -2.716 -2.552 1.610 -4.401 -3.005
C2 -0.833 0.838 0.897 0.951 -3.274 -3.040
C3 -0.505 0.373 1.986 0.577 -2.619 -1.756
F4 -0.398 0.792 -1.680 0.937 -3.413 -0.581
S5 0.961 -0.531 -1.573 1.401 -1.009 -1.616
C6 -0.445 -0.291 -0.778 0.630 -0.263 -0.298
C7 0.649 1.220 -1.876 0.278 1.008 -0.283
C8 -1.118 -0.265 3.491 -0.285 1.753 0.774
C9 -1.291 -1.464 4.562 -0.735 3.058 0.611
C10 1.026 0.915 -4.029 -1.387 3.733 1.720
C11 0.653 -0.928 0.730 -1.503 3.167 2.912
F12 -0.775 0.665 1.241 -1.989 3.864 3.907
C13 0.394 -2.755 1.015 -1.009 1.902 3.158
C14 -0.434 3.701 -1.154 -0.453 1.142 2.114
H15 -0.423 1.229 1.795 1.843 -4.981 -3.986
H16 -0.184 0.293 0.083 1.969 -4.888 -2.109
H17 0.183 -0.144 0.009 0.559 -2.794 -3.928
H18 0.767 -0.208 -0.167 -0.520 -2.458 -1.645
H19 -0.442 -1.068 1.981 0.375 -0.958 0.418
H20 0.031 -0.298 0.305 0.471 1.596 -1.194
H21 0.195 1.595 -3.086 -0.801 3.465 -0.303
H22 -0.053 -0.186 0.247 -1.738 4.744 1.530
H23 0.133 0.913 -1.790 -1.086 1.441 4.209
H24 0.525 -1.682 0.346 0.015 0.241 2.316

Bond to hydrogen, length, relaxed length, force on H away from its neighbour:
C1–H15 1.163 1.080 -2.211
C1–H16 1.081 1.079 -0.124
C2–H17 1.083 1.083 -0.137
C3–H18 1.114 1.090 -0.802
C6–H19 1.030 1.082 2.207
C7–H20 1.101 1.084 -0.406
C9–H21 1.003 1.083 3.448
C10–H22 1.087 1.079 -0.199
C13–H23 1.150 1.080 -2.010
C14–H24 1.035 1.081 1.769

# C#C/C=C\C(=O)OCOC(F)(F)F

Energy above the relaxed shape: 0.445 eV

atom Fx Fy Fz x y z
C1 -1.579 -2.238 2.716 0.912 -1.554 3.940
C2 1.931 2.373 -2.730 1.317 -0.842 3.095
C3 -0.836 0.533 -1.150 2.016 -0.002 2.160
C4 0.819 -1.497 2.708 1.455 0.537 1.013
C5 -0.250 -1.523 1.900 0.085 0.284 0.587
O6 0.553 0.756 -0.673 -0.711 -0.449 1.147
O7 0.069 0.693 -1.141 -0.162 0.970 -0.516
C8 -1.250 1.719 -1.529 -1.412 0.775 -1.067
O9 -1.155 -0.916 2.765 -1.446 -0.364 -1.911
C10 -0.799 2.339 -1.629 -1.062 -0.278 -3.143
F11 0.052 -0.331 0.374 -1.823 0.621 -3.861
F12 0.125 -1.351 -0.408 -1.185 -1.412 -3.737
F13 1.584 0.109 -0.317 0.154 0.185 -3.245
H14 0.248 0.234 -0.320 0.444 -2.175 4.680
H15 -0.790 -0.202 -0.123 3.072 0.237 2.385
H16 0.650 0.803 -0.855 2.065 1.138 0.413
H17 0.207 -0.496 -0.453 -2.164 0.682 -0.277
H18 0.423 -1.003 0.863 -1.647 1.681 -1.708

Bond to hydrogen, length, relaxed length, force on H away from its neighbour:
C1–H14 1.073 1.062 -0.464
C3–H15 1.106 1.083 -0.823
C4–H16 1.046 1.079 1.331
C8–H17 1.095 1.082 -0.427
C8–H18 1.134 1.084 -1.376

# COC(=O)/C=C\C=N\[Si](C)(C)C

Energy above the relaxed shape: 2.203 eV

atom Fx Fy Fz x y z
C1 -1.997 -4.034 4.412 -2.812 3.887 2.199
O2 3.960 1.558 0.541 -3.390 2.570 1.637
C3 -0.366 2.291 0.101 -2.252 1.839 1.178
O4 -2.719 -1.218 0.147 -1.089 2.267 1.204
C5 3.562 -2.090 -0.684 -2.841 0.654 0.587
C6 -0.326 -0.274 -0.771 -2.091 -0.369 0.071
C7 -0.949 -2.426 -1.394 -0.578 -0.379 -0.097
N8 -1.626 1.418 1.294 -0.031 -1.397 -0.710
Si9 -0.107 1.848 -1.478 1.676 -1.563 -0.899
C10 1.002 1.435 -2.118 2.623 -0.100 -0.251
C11 2.961 -4.360 -0.134 1.911 -1.657 -2.747
C12 2.535 -4.992 -0.675 2.153 -3.024 -0.028
H13 -1.192 0.542 -2.421 -2.144 3.643 3.151
H14 -0.378 0.355 0.139 -3.701 4.368 2.553
H15 1.960 1.693 -2.584 -2.378 4.413 1.469
H16 -2.085 0.063 0.154 -3.861 0.534 0.623
H17 1.324 1.458 0.839 -2.669 -1.264 -0.380
H18 0.080 0.740 0.525 0.010 0.452 0.216
H19 -0.099 -1.113 0.260 2.347 0.890 -0.727
H20 -0.964 -0.256 0.581 3.717 -0.160 -0.523
H21 0.118 -0.017 1.437 2.497 0.076 0.779
H22 -0.986 2.727 -1.339 1.664 -0.827 -3.273
H23 -2.665 0.264 0.933 3.078 -1.841 -3.062
H24 0.807 1.128 0.752 1.332 -2.530 -3.215
H25 -2.710 0.956 1.151 3.331 -3.284 -0.308
H26 0.368 0.099 -0.662 1.968 -3.061 1.064
H27 0.490 2.208 0.994 1.692 -4.023 -0.493

Bond to hydrogen, length, relaxed length, force on H away from its neighbour:
C1–H13 1.188 1.087 -2.721
C1–H14 1.071 1.084 0.519
C1–H15 0.999 1.086 3.631
C5–H16 1.028 1.081 2.067
C6–H17 1.157 1.083 -2.116
C7–H18 1.065 1.090 0.776
C10–H19 1.133 1.091 -1.058
C10–H20 1.129 1.092 -1.061
C10–H21 1.052 1.091 1.389
C11–H22 1.013 1.091 3.169
C11–H23 1.223 1.092 -2.824
C11–H24 1.147 1.090 -1.572
C12–H25 1.238 1.090 -3.039
C12–H26 1.108 1.092 -0.717
C12–H27 1.194 1.089 -2.423